Isomers, computed (gas phase, 298.15 K)

C9H12O3 (±0.01 eV):

isomer: ΔH relative to the lowest isomer listed (eV)
C=C[C@]1(C(=O)OC)[C@@H]2CCO[C@@H]21: 0.000
C=C[C@@]1(C(=O)OC)[C@@H]2CCO[C@@H]21: 0.131

C9H16S2 (±0.02 eV):

S[C@@]12CCCC[C@H]1SCCC2: 0.000
C1CC[C@@H]2SCSCC[C@@H]2C1: 0.426
C1C[C@@H]2CCSC[C@H]2CCS1: 0.506
C1CSCC[C@@H]2SCC[C@@H]2C1: 0.567

C6H12BNO3 (±0.009 eV):

CN(/C=C/[C@@H]1CO1)CB(O)O: 0.000
CN(/C=C\[C@@H]1CO1)CB(O)O: 0.094

C8H10N2O2 (±0.01 eV):

CC(=O)NCC(=O)/C=C/CC#N: 0.000
CC(=O)NCC(=O)/C=C\CC#N: 0.068

C11H15BF2N6O3 (±0.014 eV):

CCNCc1cnc(N(/C=N/c2cc[nH]n2)B(O)OC(F)F)o1: 0.000
CCNCc1cnc(N(/C=N\c2cc[nH]n2)B(O)OC(F)F)o1: 0.457

C16H29NO2S3 (±0.014 eV):

O=S(=O)([C@@H]1CCCCSCC1)[C@@H]1CCCC[C@H]2NCS[C@@H]2C1: 0.000
O=S(=O)([C@@H]1CCCCSCC1)[C@@H]1CCCC[C@@H]2NCS[C@@H]2C1: 0.038
O=S(=O)([C@@H]1CCCCSCC1)[C@H]1CCCC[C@@H]2NCS[C@@H]2C1: 0.039
O=S(=O)([C@@H]1CCCCSCC1)[C@@H]1CCCC[C@H]2NCS[C@H]2C1: 0.039

C10H11NO3 (±0.01 eV):

O=[N+]([O-])C/C=C/c1cccc(CO)c1: 0.000
O=[N+]([O-])C/C=C\c1cccc(CO)c1: 0.036

C7H14N2 (±0.018 eV):

CC(C)(C)[C@@H](C#N)CN: 0.000
CCC[C@@H](CN)CC#N: 0.120
C[C@@H](CCN)CCC#N: 0.171
CN(C)CCCCC#N: 0.607
CCC[C@@H](C#N)N(C)C: 0.619
C=CC/C(CCN)=N\C: 1.223
C=CCC/C(CN)=N\C: 1.250
CC#C[C@@H](CN)CCN: 1.693